**Calculated bond lengths and angles (gas phase, atoms numbered as in the SMILES, hydrogens last)**

**FC(F)(F)O[C@H]1CC[C@H](CCl)CC1**

| bond | length (Å) |
| --- | --- |
| F1-C2 | 1.321 |
| C2-F3 | 1.342 |
| C2-F4 | 1.342 |
| C2-O5 | 1.332 |
| O5-C6 | 1.451 |
| C6-C7 | 1.515 |
| C7-C8 | 1.525 |
| C8-C9 | 1.525 |
| C9-C10 | 1.516 |
| C10-Cl11 | 1.789 |
| C9-C12 | 1.529 |
| C12-C13 | 1.526 |
| C13-C6 | 1.514 |

| angle | value (degrees) |
| --- | --- |
| F1-C2-F3 | 108.0 |
| F1-C2-F4 | 108.2 |
| F1-C2-O5 | 108.7 |
| F3-C2-F4 | 106.0 |
| F3-C2-O5 | 112.7 |
| F4-C2-O5 | 112.9 |
| C2-O5-C6 | 115.6 |
| O5-C6-C7 | 109.7 |
| O5-C6-C13 | 107.1 |
| C7-C6-C13 | 111.7 |
| C6-C7-C8 | 110.3 |
| C7-C8-C9 | 111.4 |
| C8-C9-C10 | 112.3 |
| C8-C9-C12 | 110.1 |

**COC(=O)c1cnc(F)cn1**

| bond | length (Å) |
| --- | --- |
| C1-O2 | 1.433 |
| O2-C3 | 1.328 |
| C3=O4 | 1.207 |
| C3-C5 | 1.494 |
| C5:C6 | 1.388 |
| C6:N7 | 1.339 |
| N7:C8 | 1.305 |
| C8-F9 | 1.326 |
| C8:C10 | 1.396 |
| C10:N11 | 1.323 |
| N11:C5 | 1.339 |

| angle | value (degrees) |
| --- | --- |
| C1-O2-C3 | 114.1 |
| O2-C3-O4 | 124.6 |
| O2-C3-C5 | 112.9 |
| O4-C3-C5 | 122.5 |
| C3-C5-C6 | 118.4 |
| C3-C5-N11 | 119.6 |
| C6-C5-N11 | 122.0 |
| C5-C6-N7 | 121.6 |
| C6-N7-C8 | 115.2 |
| N7-C8-F9 | 117.0 |
| N7-C8-C10 | 124.5 |
| F9-C8-C10 | 118.5 |
| C8-C10-N11 | 120.1 |
| C10-N11-C5 | 116.6 |

**CO[C@@H]1[C@@H](NO)[C@@H]2NCC[C@@H]2N[C@H]1O[C@H](C)P(C)C**

| bond | length (Å) |
| --- | --- |
| C1-O2 | 1.410 |
| O2-C3 | 1.417 |
| C3-C4 | 1.520 |
| C4-N5 | 1.457 |
| N5-O6 | 1.440 |
| C4-C7 | 1.517 |
| C7-N8 | 1.471 |
| N8-C9 | 1.468 |
| C9-C10 | 1.525 |
| C10-C11 | 1.525 |
| C11-N12 | 1.463 |
| N12-C13 | 1.429 |
| C13-O14 | 1.436 |
| O14-C15 | 1.424 |
| C15-C16 | 1.514 |
| C15-P17 | 1.869 |
| P17-C18 | 1.835 |
| P17-C19 | 1.838 |
| C13-C3 | 1.543 |
| C11-C7 | 1.549 |

| angle | value (degrees) |
| --- | --- |
| C1-O2-C3 | 113.4 |
| O2-C3-C4 | 106.0 |
| O2-C3-C13 | 112.1 |
| C4-C3-C13 | 110.6 |
| C3-C4-N5 | 114.3 |
| C3-C4-C7 | 109.8 |
| N5-C4-C7 | 111.4 |
| C4-N5-O6 | 108.7 |
| C4-C7-N8 | 112.4 |
| C4-C7-C11 | 109.2 |
| N8-C7-C11 | 107.0 |
| C7-N8-C9 | 107.3 |
| N8-C9-C10 | 105.6 |
| C9-C10-C11 | 101.6 |